Effects of one substituent, computed (gas phase, 298.15 K, machine-learned potential, ±0.02 eV)

**Bond dissociation enthalpy**

substituent: molecule, product, bond dissociation enthalpy (eV)
methoxycarbonyl: COC(=O)c1cccc2ccc(O)cc12, COC(=O)c1cc[c]c2ccc(O)cc12 + [H], 4.897
aminomethyl: NCc1cccc2ccc(O)cc12, NCc1cc[c]c2ccc(O)cc12 + [H], 4.901
carbamoyl: NC(=O)c1cccc2ccc(O)cc12, NC(=O)c1cc[c]c2ccc(O)cc12 + [H], 4.902
hydroxymethyl: OCc1cccc2ccc(O)cc12, OCc1cc[c]c2ccc(O)cc12 + [H], 4.904
cyclopropyl: Oc1ccc2cccc(C3CC3)c2c1, Oc1ccc2[c]ccc(C3CC3)c2c1 + [H], 4.907
benzyl: Oc1ccc2cccc(Cc3ccccc3)c2c1, Oc1ccc2[c]ccc(Cc3ccccc3)c2c1 + [H], 4.907
ethyl: CCc1cccc2ccc(O)cc12, CCc1cc[c]c2ccc(O)cc12 + [H], 4.908
isopropyl: CC(C)c1cccc2ccc(O)cc12, CC(C)c1cc[c]c2ccc(O)cc12 + [H], 4.908
mercapto: Oc1ccc2cccc(S)c2c1, Oc1ccc2[c]ccc(S)c2c1 + [H], 4.915
nitro: O=[N+]([O-])c1cccc2ccc(O)cc12, O=[N+]([O-])c1cc[c]c2ccc(O)cc12 + [H], 4.920
bromo: Oc1ccc2cccc(Br)c2c1, Oc1ccc2[c]ccc(Br)c2c1 + [H], 4.924
methoxy: COc1cccc2ccc(O)cc12, COc1cc[c]c2ccc(O)cc12 + [H], 4.938

H: BCOC(F)(F)F, B[CH]OC(F)(F)F + [H], 3.672
fluoromethyl: FCBCOC(F)(F)F, FCB[CH]OC(F)(F)F + [H], 3.712
isopropenyl: C=C(C)BCOC(F)(F)F, C=C(C)B[CH]OC(F)(F)F + [H], 3.713
methoxymethyl: COCBCOC(F)(F)F, COCB[CH]OC(F)(F)F + [H], 3.733
4-aminophenyl: Nc1ccc(BCOC(F)(F)F)cc1, Nc1ccc(B[CH]OC(F)(F)F)cc1 + [H], 3.772
2-hydroxyethyl: OCCBCOC(F)(F)F, OCCB[CH]OC(F)(F)F + [H], 3.780
dimethylamino: CN(C)BCOC(F)(F)F, CN(C)B[CH]OC(F)(F)F + [H], 3.882

**Deprotonation enthalpy**

substituent: molecule, product, deprotonation enthalpy (eV)
chloro: COC(=O)C(O)(C#N)CCl, COC(=O)C([O-])(C#N)CCl, 14.812
carboxymethyl: COC(=O)C(O)(C#N)CCC(=O)O, COC(=O)C([O-])(C#N)CCC(=O)O, 14.980
4-fluorophenyl: COC(=O)C(O)(C#N)Cc1ccc(F)cc1, COC(=O)C([O-])(C#N)Cc1ccc(F)cc1, 14.983
tert-butyl: COC(=O)C(O)(C#N)CC(C)(C)C, COC(=O)C([O-])(C#N)CC(C)(C)C, 15.122
H: COC(=O)C(C)(O)C#N, COC(=O)C(C)([O-])C#N, 15.191
ethyl: CCCC(O)(C#N)C(=O)OC, CCCC([O-])(C#N)C(=O)OC, 15.224